# Reaction enthalpies from bond strengths (computed, gas phase, 298.15 K, bond dissociation enthalpies in kJ/mol, ±2 kJ/mol)

O=C(O)c1csc(O)n1 + chlorine, ClCl -> hydrogen chloride, Cl + O=C(O)c1nc(O)sc1Cl; broken H-C in O=C(O)c1csc(O)n1 504.6, Cl-Cl in chlorine, ClCl 242.0; formed H-Cl in hydrogen chloride, Cl 431.1, C-Cl in O=C(O)c1nc(O)sc1Cl 407.0; ΔH 746.6 - 838.1 = -91.5 kJ/mol

O=C(O)c1csc(S)n1 + hydrogen bromide, Br -> Sc1nc(Br)cs1 + formic acid, O=CO; broken C-C in O=C(O)c1csc(S)n1 450.2, Br-H in hydrogen bromide, Br 364.7; formed C-Br in Sc1nc(Br)cs1 342.6, C-H in formic acid, O=CO 411.6; ΔH 814.9 - 754.2 = 60.7 kJ/mol